Conformers (calculated, isolated molecules, atoms numbered as in the SMILES, hydrogens last, from a machine-learned potential, ±0.4 kJ/mol)

CN1CC[C@H](S(C)(=O)=O)C1:

conformer: shape | energy above the lowest (kJ/mol)
1: C4-C5-S6-C7 -63° | 0.0
2: C4-C5-S6-C7 70° | 2.7
3: C4-C5-S6-C7 -175° | 2.8
4: C4-C5-S6-C7 -55° | 7.4

C#CCc1ccc(C(N)=O)cc1:

1: C2-C3-C4-C5 -92°; C6-C7-C8-N9 159°; C7-C8-N9-H18 -23° | 0.0
2: C2-C3-C4-C5 -86°; C6-C7-C8-N9 -20°; C7-C8-N9-H18 -172° | 0.4